## Bond dissociation enthalpies (computed, isolated molecules, 298.15 K, machine-learned potential, ±0.02 eV)

### O=C(CCl)OCBr

| bond | radicals formed | bond dissociation enthalpy (eV) |
| --- | --- | --- |
| C-H | O=C(CCl)O[CH]Br + [H] (hydrogen atom) | 4.309 |
| C-O | O=[C]CCl + [O]CBr | 4.073 |
| C-H | O=C([CH]Cl)OCBr + [H] (hydrogen atom) | 3.944 |
| C-C | O=[C]OCBr + [CH2]Cl | 3.814 |
| C-O | [O]C(=O)CCl + [CH2]Br | 3.754 |
| C-Cl | [CH2]C(=O)OCBr + [Cl] (chlorine atom) | 3.261 |
| C-Br | [CH2]OC(=O)CCl + [Br] (bromine atom) | 2.930 |

### COc1csnc1C#N

| bond | radicals formed | bond dissociation enthalpy (eV) |
| --- | --- | --- |
| C-C | COc1[c]nsc1 + [C]#N | 5.608 |
| C-H | COc1[c]snc1C#N + [H] (hydrogen atom) | 5.119 |
| C-O | C[O] (methoxy radical) + N#Cc1[c]csn1 | 4.514 |
| C-H | [CH2]Oc1csnc1C#N + [H] (hydrogen atom) | 4.299 |
| C-O | [CH3] (methyl radical) + N#Cc1nscc1[O] | 2.872 |

### CSC(Cl)CO

| bond | radicals formed | bond dissociation enthalpy (eV) |
| --- | --- | --- |
| O-H | CSC(Cl)C[O] + [H] (hydrogen atom) | 4.660 |
| C-H | [CH2]SC(Cl)CO + [H] (hydrogen atom) | 4.126 |
| C-O | [CH2]C(Cl)SC + [OH] (hydroxyl radical) | 4.122 |
| C-H | CSC(Cl)[CH]O + [H] (hydrogen atom) | 4.106 |
| C-H | CS[C](Cl)CO + [H] (hydrogen atom) | 4.029 |
| C-C | CS[CH]Cl + [CH2]O | 3.521 |
| C-Cl | CS[CH]CO + [Cl] (chlorine atom) | 3.390 |
| C-S | [CH3] (methyl radical) + OCC([S])Cl | 3.288 |
| C-S | C[S] + OC[CH]Cl | 3.120 |

### Clc1cn[nH]n1

| bond | radicals formed | bond dissociation enthalpy (eV) |
| --- | --- | --- |
| C-H | Clc1[c]n[nH]n1 + [H] (hydrogen atom) | 5.264 |
| N-H | ClC1=N[N]N=C1 + [H] (hydrogen atom) | 4.660 |
| C-Cl | [Cl] (chlorine atom) + [c]1cn[nH]n1 | 4.353 |

### NNc1nnc(Br)o1

| bond | radicals formed | bond dissociation enthalpy (eV) |
| --- | --- | --- |
| C-N | [NH]N + Brc1nn[c]o1 | 4.209 |
| N-H | [NH]Nc1nnc(Br)o1 + [H] (hydrogen atom) | 3.689 |
| C-Br | NNc1nn[c]o1 + [Br] (bromine atom) | 3.678 |
| N-H | N[N]c1nnc(Br)o1 + [H] (hydrogen atom) | 3.278 |
| N-N | [NH2] (amino radical) + [NH]c1nnc(Br)o1 | 2.371 |

### N#CCCC[N+](=O)[O-]

| bond | radicals formed | bond dissociation enthalpy (eV) |
| --- | --- | --- |
| C-C | [C]#N + [CH2]CC[N+](=O)[O-] | 5.199 |
| C-H | N#CC[CH]C[N+](=O)[O-] + [H] (hydrogen atom) | 4.340 |
| C-H | N#CCC[CH][N+](=O)[O-] + [H] (hydrogen atom) | 4.207 |
| C-H | N#C[CH]CC[N+](=O)[O-] + [H] (hydrogen atom) | 4.054 |
| C-C | [CH2]CC#N + [CH2][N+](=O)[O-] | 3.927 |
| C-C | [CH2]C#N + [CH2]C[N+](=O)[O-] | 3.610 |
| C-N | [CH2]CCC#N + O=[N+][O-] | 2.633 |

### C=CCC1CCO1

| bond | radicals formed | bond dissociation enthalpy (eV) |
| --- | --- | --- |
| C-H | [CH]=CCC1CCO1 + [H] (hydrogen atom) | 4.809 |
| C-H | C=[C]CC1CCO1 + [H] (hydrogen atom) | 4.683 |
| C-H | C=CCC1[CH]CO1 + [H] (hydrogen atom) | 4.429 |
| C-C | [CH]=C (vinyl radical) + [CH2]C1CCO1 | 4.366 |
| C-H | C=CCC1C[CH]O1 + [H] (hydrogen atom) | 4.133 |
| C-H | C=CC[C]1CCO1 + [H] (hydrogen atom) | 4.094 |
| C-H | C=C[CH]C1CCO1 + [H] (hydrogen atom) | 3.759 |
| C-C | [CH2]C=C (allyl radical) + [CH]1CCO1 | 3.200 |

### C=C(C)C(=O)CC=O

| bond | radicals formed | bond dissociation enthalpy (eV) |
| --- | --- | --- |
| C-H | [CH]=C(C)C(=O)CC=O + [H] (hydrogen atom) | 4.822 |
| C-C | C=[C]C(=O)CC=O + [CH3] (methyl radical) | 4.350 |
| C-C | C=[C]C + O=[C]CC=O | 4.104 |
| C-H | [CH2]C(=C)C(=O)CC=O + [H] (hydrogen atom) | 3.911 |
| C-H | C=C(C)C(=O)[CH]C=O + [H] (hydrogen atom) | 3.907 |
| C-H | C=C(C)C(=O)C[C]=O + [H] (hydrogen atom) | 3.889 |
| C-C | [CH2]C(=O)C(=C)C + [CH]=O (formyl radical) | 3.329 |
| C-C | C=C(C)[C]=O + [CH2]C=O | 3.261 |